## Calculated bond strengths (gas phase, 298.15 K, machine-learned potential, ±2 kJ/mol)

### CCCC(C)CN(C)C

bond	radicals formed	bond dissociation enthalpy (kJ/mol)
C-H	[CH2]C(CCC)CN(C)C + [H]	425
C-H	[CH2]CCC(C)CN(C)C + [H]	424
C-H	CC[CH]C(C)CN(C)C + [H]	414
C-H	C[CH]CC(C)CN(C)C + [H]	411
C-H	CCC[C](C)CN(C)C + [H]	403
C-H	CCCC(C)[CH]N(C)C + [H]	387
C-H	[CH2]N(C)CC(C)CCC + [H]	386
C-C	[CH3] + [CH2]CC(C)CN(C)C	371
C-C	[CH2]C + [CH2]C(C)CN(C)C	368
C-C	CCC[CH]CN(C)C + [CH3]	367
C-C	[CH2]CC + C[CH]CN(C)C	364
C-N	[CH2]C(C)CCC + C[N]C	332
C-C	C[CH]CCC + [CH2]N(C)C	331
C-N	CCCC(C)C[N]C + [CH3]	325

### CCCC(C)COC

bond	radicals formed	bond dissociation enthalpy (kJ/mol)
C-H	[CH2]C(CCC)COC + [H]	425
C-H	[CH2]CCC(C)COC + [H]	424
C-H	CC[CH]C(C)COC + [H]	414
C-H	C[CH]CC(C)COC + [H]	410
C-H	CCC[C](C)COC + [H]	408
C-H	[CH2]OCC(C)CCC + [H]	402
C-H	CCCC(C)[CH]OC + [H]	398
C-C	CCC[CH]COC + [CH3]	372
C-C	[CH3] + [CH2]CC(C)COC	371
C-C	[CH2]CC + C[CH]COC	369
C-C	[CH2]C + [CH2]C(C)COC	368
C-O	[CH2]C(C)CCC + C[O]	360
C-C	C[CH]CCC + [CH2]OC	355
C-O	CCCC(C)C[O] + [CH3]	349

### CCCC(C)COC(C)=O

bond	radicals formed	bond dissociation enthalpy (kJ/mol)
C-H	[CH2]C(CCC)COC(C)=O + [H]	424
C-H	[CH2]CCC(C)COC(C)=O + [H]	424
C-O	CCCC(C)C[O] + C[C]=O	417
C-H	CC[CH]C(C)COC(C)=O + [H]	414
C-H	[CH2]C(=O)OCC(C)CCC + [H]	412
C-H	CCCC(C)[CH]OC(C)=O + [H]	410
C-H	C[CH]CC(C)COC(C)=O + [H]	408
C-H	CCC[C](C)COC(C)=O + [H]	408
C-C	CCCC(C)CO[C]=O + [CH3]	392
C-O	[CH2]C(C)CCC + CC([O])=O	374
C-C	[CH3] + [CH2]CC(C)COC(C)=O	371
C-C	CCC[CH]COC(C)=O + [CH3]	371
C-C	[CH2]C + [CH2]C(C)COC(C)=O	369
C-C	[CH2]CC + C[CH]COC(C)=O	367
C-C	C[CH]CCC + [CH2]OC(C)=O	367